## Electron affinities of radicals, computed (gas phase, 298.15 K, ±0.5 kcal/mol)

radical,anion,electron affinity (kcal/mol)
CSC1[CH]C(=O)N(C(C)C)C1,CSC1[CH-]C(=O)N(C(C)C)C1,44.7
[CH2]C(=O)N1CC(SC)CC1=O,[CH2-]C(=O)N1CC(SC)CC1=O,50.0
CSC1[CH]C(=O)N(C(C)=O)C1,CSC1[CH-]C(=O)N(C(C)=O)C1,57.4
CSC1[CH]C(=O)N(C(N)=O)C1,CSC1[CH-]C(=O)N(C(N)=O)C1,57.8
CSC1[CH]C(=O)N(C=O)C1,CSC1[CH-]C(=O)N(C=O)C1,59.3
CSC1[CH]C(=O)N(C#N)C1,CSC1[CH-]C(=O)N(C#N)C1,62.7
CSC1[CH]C(=O)N(C(=O)O)C1,CSC1[CH-]C(=O)N(C(=O)O)C1,67.1
CSC1CC(=O)N(C([NH])=O)C1,CSC1CC(=O)N(C([NH-])=O)C1,72.4
CSC1CC(=O)N(C([O])=O)C1,CSC1CC(=O)N(C(=O)[O-])C1,90.7